Bond lengths and angles (computed, gas phase, atoms numbered as in the SMILES, hydrogens last)

N#Cc1nc(Sc2ccccc2NC(=O)Nc2ccnnc2)cs1

bond	length (Å)
N1#C2	1.158
C2-C3	1.426
C3:N4	1.309
N4:C5	1.373
C5-S6	1.766
S6-C7	1.777
C7:C8	1.392
C8:C9	1.388
C9:C10	1.390
C10:C11	1.389
C11:C12	1.397
C12-N13	1.393
N13-C14	1.377
C14=O15	1.212
C14-N16	1.383
N16-C17	1.390
C17:C18	1.382
C18:C19	1.393
C19:N20	1.328
N20:N21	1.336
N21:C22	1.322
C5:C23	1.370
C23:S24	1.701
S24:C3	1.718
C12:C7	1.409
C22:C17	1.404

angle	value (degrees)
N1-C2-C3	180.0
C2-C3-N4	122.7
C2-C3-S24	121.7
N4-C3-S24	115.6
C3-N4-C5	109.9
N4-C5-S6	120.4
N4-C5-C23	115.0
S6-C5-C23	124.6
C5-S6-C7	101.5
S6-C7-C8	118.1
S6-C7-C12	121.4
C8-C7-C12	120.4
C7-C8-C9	120.4
C8-C9-C10	119.1

C#CCCC=C=Cc1ccc(C(F)(F)F)cc1

bond	length (Å)
C1#C2	1.206
C2-C3	1.462
C3-C4	1.527
C4-C5	1.506
C5=C6	1.307
C6=C7	1.314
C7-C8	1.469
C8:C9	1.395
C9:C10	1.390
C10:C11	1.388
C11-C12	1.497
C12-F13	1.339
C12-F14	1.343
C12-F15	1.337
C11:C16	1.394
C16:C17	1.384
C17:C8	1.400

angle	value (degrees)
C1-C2-C3	179.5
C2-C3-C4	113.1
C3-C4-C5	114.3
C4-C5-C6	125.0
C5-C6-C7	178.6
C6-C7-C8	124.3
C7-C8-C9	119.4
C7-C8-C17	121.7
C9-C8-C17	118.8
C8-C9-C10	120.9
C9-C10-C11	119.6
C10-C11-C12	120.5
C10-C11-C16	120.2
C12-C11-C16	119.2

O=S(=O)(CO)NCc1ccccc1

bond	length (Å)
O1=S2	1.435
S2=O3	1.428
S2-C4	1.787
C4-O5	1.396
S2-N6	1.622
N6-C7	1.466
C7-C8	1.506
C8:C9	1.396
C9:C10	1.388
C10:C11	1.393
C11:C12	1.389
C12:C13	1.393
C13:C8	1.392

angle	value (degrees)
O1-S2-O3	122.0
O1-S2-C4	104.7
O1-S2-N6	109.3
O3-S2-C4	107.4
O3-S2-N6	107.2
C4-S2-N6	105.1
S2-C4-O5	110.8
S2-N6-C7	122.8
N6-C7-C8	112.6
C7-C8-C9	120.4
C7-C8-C13	120.2
C9-C8-C13	119.3
C8-C9-C10	120.2
C9-C10-C11	120.2